## Computed bond lengths and angles (isolated molecules, atoms numbered as in the SMILES, hydrogens last)

### CP(C)C(=O)CCC(=O)c1ccc(F)cc1

| bond | length (Å) |
| --- | --- |
| C1-P2 | 1.840 |
| P2-C3 | 1.829 |
| P2-C4 | 1.853 |
| C4=O5 | 1.215 |
| C4-C6 | 1.520 |
| C6-C7 | 1.516 |
| C7-C8 | 1.515 |
| C8=O9 | 1.217 |
| C8-C10 | 1.490 |
| C10:C11 | 1.397 |
| C11:C12 | 1.385 |
| C12:C13 | 1.386 |
| C13-F14 | 1.339 |
| C13:C15 | 1.383 |
| C15:C16 | 1.389 |
| C16:C10 | 1.395 |

| angle | value (degrees) |
| --- | --- |
| C1-P2-C3 | 101.2 |
| C1-P2-C4 | 100.3 |
| C3-P2-C4 | 97.9 |
| P2-C4-O5 | 121.0 |
| P2-C4-C6 | 118.1 |
| O5-C4-C6 | 120.7 |
| C4-C6-C7 | 111.1 |
| C6-C7-C8 | 111.1 |
| C7-C8-O9 | 120.7 |
| C7-C8-C10 | 118.7 |
| O9-C8-C10 | 120.6 |
| C8-C10-C11 | 118.4 |
| C8-C10-C16 | 122.3 |
| C11-C10-C16 | 119.4 |

### N[C@H](NC(=O)c1cncnn1)S[C@H]1CCC[C@H]2CSCO[C@H]2O1

| bond | length (Å) |
| --- | --- |
| N1-C2 | 1.433 |
| C2-N3 | 1.436 |
| N3-C4 | 1.350 |
| C4=O5 | 1.217 |
| C4-C6 | 1.503 |
| C6:C7 | 1.398 |
| C7:N8 | 1.321 |
| N8:C9 | 1.340 |
| C9:N10 | 1.329 |
| N10:N11 | 1.331 |
| C2-S12 | 1.845 |
| S12-C13 | 1.802 |
| C13-C14 | 1.533 |
| C14-C15 | 1.529 |
| C15-C16 | 1.532 |
| C16-C17 | 1.533 |
| C17-C18 | 1.524 |
| C18-S19 | 1.810 |
| S19-C20 | 1.803 |
| C20-O21 | 1.416 |
| O21-C22 | 1.401 |
| C22-O23 | 1.418 |
| N11:C6 | 1.325 |
| O23-C13 | 1.415 |
| C22-C17 | 1.526 |

| angle | value (degrees) |
| --- | --- |
| N1-C2-N3 | 111.9 |
| N1-C2-S12 | 116.4 |
| N3-C2-S12 | 104.3 |
| C2-N3-C4 | 121.9 |
| N3-C4-O5 | 125.6 |
| N3-C4-C6 | 114.0 |
| O5-C4-C6 | 120.4 |
| C4-C6-C7 | 120.1 |
| C4-C6-N11 | 118.2 |
| C7-C6-N11 | 121.6 |
| C6-C7-N8 | 120.2 |
| C7-N8-C9 | 114.6 |
| N8-C9-N10 | 127.3 |
| C9-N10-N11 | 117.5 |

### N[C@H](NC(=O)c1cncnn1)S[C@@H]1CCC[C@H]2CSCO[C@@H]2O1

| bond | length (Å) |
| --- | --- |
| N1-C2 | 1.432 |
| C2-N3 | 1.440 |
| N3-C4 | 1.344 |
| C4=O5 | 1.221 |
| C4-C6 | 1.504 |
| C6:C7 | 1.399 |
| C7:N8 | 1.321 |
| N8:C9 | 1.341 |
| C9:N10 | 1.328 |
| N10:N11 | 1.333 |
| C2-S12 | 1.857 |
| S12-C13 | 1.808 |
| C13-C14 | 1.533 |
| C14-C15 | 1.531 |
| C15-C16 | 1.533 |
| C16-C17 | 1.532 |
| C17-C18 | 1.526 |
| C18-S19 | 1.806 |
| S19-C20 | 1.803 |
| C20-O21 | 1.413 |
| O21-C22 | 1.408 |
| C22-O23 | 1.401 |
| N11:C6 | 1.324 |
| O23-C13 | 1.417 |
| C22-C17 | 1.519 |

| angle | value (degrees) |
| --- | --- |
| N1-C2-N3 | 111.8 |
| N1-C2-S12 | 111.5 |
| N3-C2-S12 | 111.6 |
| C2-N3-C4 | 123.3 |
| N3-C4-O5 | 125.8 |
| N3-C4-C6 | 114.5 |
| O5-C4-C6 | 119.8 |
| C4-C6-C7 | 120.2 |
| C4-C6-N11 | 118.4 |
| C7-C6-N11 | 121.4 |
| C6-C7-N8 | 120.3 |
| C7-N8-C9 | 114.7 |
| N8-C9-N10 | 127.1 |
| C9-N10-N11 | 117.5 |